Calculated positions (Å), a relaxed molecule. Atoms in the order of the SMILES, hydrogens last

**CS/C=N/C(=O)CCF**

Bonds of each atom but hydrogen, with their lengths:
C1: S2 1.797, H10 1.084, H11 1.086, H12 1.086
S2: C1 1.797, C3 1.716
C3: S2 1.716, N4 1.280, H13 1.091
N4: C3 1.280, C5 1.418
C5: N4 1.418, O6 1.210, C7 1.502
O6: C5 1.210
C7: C5 1.502, C8 1.508, H14 1.091, H15 1.092
C8: C7 1.508, F9 1.388, H16 1.088, H17 1.087
F9: C8 1.388

Angles: C1–S2–C3 101°, S2–C3–N4 124°, C3–N4–C5 114°, N4–C5–O6 124°, N4–C5–C7 113°, O6–C5–C7 123°, C5–C7–C8 112°, C7–C8–F9 109°

Positions:
C1 1.709 0.036 2.972
S2 0.225 1.031 3.162
C3 -0.524 0.770 1.640
N4 -0.010 0.065 0.703
C5 -0.829 -0.066 -0.447
O6 -2.039 -0.046 -0.421
C7 -0.042 -0.279 -1.709
C8 -0.937 -0.388 -2.918
F9 -0.146 -0.570 -4.044
H10 2.294 0.403 2.136
H11 1.439 -1.002 2.802
H12 2.265 0.136 3.900
H13 -1.490 1.265 1.535
H14 0.559 -1.182 -1.588
H15 0.665 0.545 -1.822
H16 -1.524 0.517 -3.063
H17 -1.613 -1.236 -2.840